Tautomeric equilibria, computed (isolated molecules, 298.15 K, from a machine-learned potential, ±0.4 kcal/mol)

{"tautomer_a": "CC=C(O)CC=C(C)O", "tautomer_b": "CCC(=O)CCC(C)=O", "delta_h_a_to_b_kcal_per_mol": -21.8, "delta_g_a_to_b_kcal_per_mol": -22.2}
{"tautomer_a": "C=C(O)CC=C(O)CC", "tautomer_b": "CCC(=O)CCC(C)=O", "delta_h_a_to_b_kcal_per_mol": -23.2, "delta_g_a_to_b_kcal_per_mol": -24.3}
{"tautomer_a": "CC=C(O)CCC(C)=O", "tautomer_b": "CCC(=O)CCC(C)=O", "delta_h_a_to_b_kcal_per_mol": -10.3, "delta_g_a_to_b_kcal_per_mol": -10.7}
{"tautomer_a": "CCC(=O)CC=C(C)O", "tautomer_b": "CCC(=O)CCC(C)=O", "delta_h_a_to_b_kcal_per_mol": -9.1, "delta_g_a_to_b_kcal_per_mol": -10.2}
{"tautomer_a": "CC=C(O)CCc1ccccc1", "tautomer_b": "CCC(=O)CCc1ccccc1", "delta_h_a_to_b_kcal_per_mol": -11.0, "delta_g_a_to_b_kcal_per_mol": -10.5}
{"tautomer_a": "CCC(O)=CCc1ccccc1", "tautomer_b": "CCC(=O)CCc1ccccc1", "delta_h_a_to_b_kcal_per_mol": -11.2, "delta_g_a_to_b_kcal_per_mol": -11.2}
{"tautomer_a": "CCC(O)=CN(C)C", "tautomer_b": "CCC(=O)CN(C)C", "delta_h_a_to_b_kcal_per_mol": -5.9, "delta_g_a_to_b_kcal_per_mol": -6.2}
{"tautomer_a": "CC=C(O)CN(C)C", "tautomer_b": "CCC(=O)CN(C)C", "delta_h_a_to_b_kcal_per_mol": -6.7, "delta_g_a_to_b_kcal_per_mol": -7.1}
{"tautomer_a": "CC=C(O)COS(C)(=O)=O", "tautomer_b": "CCC(=O)COS(C)(=O)=O", "delta_h_a_to_b_kcal_per_mol": -7.8, "delta_g_a_to_b_kcal_per_mol": -7.9}
{"tautomer_a": "CCC(O)=COS(C)(=O)=O", "tautomer_b": "CCC(=O)COS(C)(=O)=O", "delta_h_a_to_b_kcal_per_mol": -8.6, "delta_g_a_to_b_kcal_per_mol": -9.0}
{"tautomer_a": "CCC(O)C=S", "tautomer_b": "CCC(=O)CS", "delta_h_a_to_b_kcal_per_mol": -13.2, "delta_g_a_to_b_kcal_per_mol": -14.2}
{"tautomer_a": "CCC(O)=CS", "tautomer_b": "CCC(=O)CS", "delta_h_a_to_b_kcal_per_mol": -6.0, "delta_g_a_to_b_kcal_per_mol": -6.7}
{"tautomer_a": "CC=C(O)CS", "tautomer_b": "CCC(=O)CS", "delta_h_a_to_b_kcal_per_mol": -8.9, "delta_g_a_to_b_kcal_per_mol": -9.5}
{"tautomer_a": "CC=C(O)Cc1ccc(OC)cc1", "tautomer_b": "CCC(=O)Cc1ccc(OC)cc1", "delta_h_a_to_b_kcal_per_mol": -10.4, "delta_g_a_to_b_kcal_per_mol": -10.5}
{"tautomer_a": "CCC(O)=Cc1ccc(OC)cc1", "tautomer_b": "CCC(=O)Cc1ccc(OC)cc1", "delta_h_a_to_b_kcal_per_mol": -7.9, "delta_g_a_to_b_kcal_per_mol": -8.4}
{"tautomer_a": "CCC(O)=Cc1ccccc1", "tautomer_b": "CCC(=O)Cc1ccccc1", "delta_h_a_to_b_kcal_per_mol": -7.9, "delta_g_a_to_b_kcal_per_mol": -8.4}
{"tautomer_a": "CC=C(O)Cc1ccccc1", "tautomer_b": "CCC(=O)Cc1ccccc1", "delta_h_a_to_b_kcal_per_mol": -10.6, "delta_g_a_to_b_kcal_per_mol": -10.6}
{"tautomer_a": "CCC(O)=Cc1ccco1", "tautomer_b": "CCC(=O)Cc1ccco1", "delta_h_a_to_b_kcal_per_mol": -3.9, "delta_g_a_to_b_kcal_per_mol": -4.7}
{"tautomer_a": "CC=C(O)Cc1ccco1", "tautomer_b": "CCC(=O)Cc1ccco1", "delta_h_a_to_b_kcal_per_mol": -10.3, "delta_g_a_to_b_kcal_per_mol": -10.5}
{"tautomer_a": "CC=C(O)CCC", "tautomer_b": "CCCC(=O)CC", "delta_h_a_to_b_kcal_per_mol": -11.1, "delta_g_a_to_b_kcal_per_mol": -10.8}
{"tautomer_a": "CCC=C(O)CC", "tautomer_b": "CCCC(=O)CC", "delta_h_a_to_b_kcal_per_mol": -11.5, "delta_g_a_to_b_kcal_per_mol": -11.6}
{"tautomer_a": "CCCC(O)=CC#N", "tautomer_b": "CCCC(=O)CC#N", "delta_h_a_to_b_kcal_per_mol": -3.0, "delta_g_a_to_b_kcal_per_mol": -3.5}
{"tautomer_a": "CCC=C(O)CC#N", "tautomer_b": "CCCC(=O)CC#N", "delta_h_a_to_b_kcal_per_mol": -9.5, "delta_g_a_to_b_kcal_per_mol": -9.6}
{"tautomer_a": "CCC=C(O)C=C(O)OC", "tautomer_b": "CCCC(=O)CC(=O)OC", "delta_h_a_to_b_kcal_per_mol": -29.9, "delta_g_a_to_b_kcal_per_mol": -29.9}
{"tautomer_a": "CCC=C(O)CC(=O)OC", "tautomer_b": "CCCC(=O)CC(=O)OC", "delta_h_a_to_b_kcal_per_mol": -7.9, "delta_g_a_to_b_kcal_per_mol": -8.3}
{"tautomer_a": "CCCC(O)=CC(=O)OC", "tautomer_b": "CCCC(=O)CC(=O)OC", "delta_h_a_to_b_kcal_per_mol": 2.5, "delta_g_a_to_b_kcal_per_mol": 1.7}
{"tautomer_a": "CCC=C(O)C=C(N)O", "tautomer_b": "CCCC(=O)CC(N)=O", "delta_h_a_to_b_kcal_per_mol": -27.8, "delta_g_a_to_b_kcal_per_mol": -27.8}
{"tautomer_a": "CCCC(=O)C=C(N)O", "tautomer_b": "CCCC(=O)CC(N)=O", "delta_h_a_to_b_kcal_per_mol": -3.6, "delta_g_a_to_b_kcal_per_mol": -4.4}
{"tautomer_a": "CCC=C(O)CC(=N)O", "tautomer_b": "CCCC(=O)CC(N)=O", "delta_h_a_to_b_kcal_per_mol": -23.2, "delta_g_a_to_b_kcal_per_mol": -23.2}
{"tautomer_a": "CCCC(O)=CC(N)=O", "tautomer_b": "CCCC(=O)CC(N)=O", "delta_h_a_to_b_kcal_per_mol": 1.2, "delta_g_a_to_b_kcal_per_mol": 1.4}